Vibrations, computed (gas phase, harmonic):

CC(C)(C)c1cc[nH]c1OC(=O)c1nccs1, C12H14N2O2S:

Vibrational wavenumbers, cm⁻¹: 22, 33, 52, 63, 79, 141, 148, 189, 233, 242, 257, 284, 296, 306, 310, 331, 349, 385, 437, 472, 486, 511, 544, 588, 618, 649, 674, 688, 704, 733, 750, 761, 786, 844, 857, 866, 899, 915, 919, 946, 958, 966, 1032, 1056, 1060, 1082, 1091, 1125, 1169, 1192, 1209, 1248, 1278, 1280, 1342, 1349, 1365, 1399, 1399, 1423, 1428, 1439, 1486, 1494, 1496, 1498, 1511, 1512, 1519, 1529, 1532, 1626, 1757, 3025, 3026, 3031, 3098, 3101, 3108, 3108, 3118, 3121, 3234, 3257, 3262, 3281, 3666
Zero-point energy: 153.9 kcal/mol
Entropy at 298.15 K (vibrations below 60 cm^-1 counted as 60): 537.2 J/(mol K)
Rotational constants (GHz): 0.840, 0.252, 0.202

CC(C)(C)c1ccc(C(=O)N[C@@H]2C[C@H]3CCS[C@@H]3C2)cc1, C18H25NOS:

Vibrational wavenumbers, cm⁻¹: 16, 21, 38, 51, 55, 83, 103, 114, 161, 187, 200, 207, 241, 253, 264, 276, 316, 334, 334, 342, 356, 391, 412, 420, 425, 449, 462, 470, 493, 520, 548, 567, 581, 628, 646, 689, 722, 733, 785, 794, 835, 842, 853, 860, 872, 889, 902, 929, 946, 956, 962, 966, 974, 978, 998, 1009, 1035, 1047, 1054, 1054, 1068, 1097, 1101, 1127, 1132, 1140, 1147, 1166, 1194, 1202, 1211, 1222, 1242, 1246, 1268, 1276, 1288, 1294, 1299, 1310, 1321, 1328, 1334, 1341, 1350, 1363, 1397, 1400, 1400, 1410, 1430, 1434, 1488, 1490, 1490, 1493, 1494, 1500, 1507, 1509, 1513, 1525, 1530, 1558, 1612, 1660, 1726, 2990, 3021, 3029, 3030, 3034, 3039, 3045, 3054, 3072, 3097, 3100, 3105, 3106, 3111, 3112, 3115, 3117, 3121, 3124, 3130, 3171, 3190, 3200, 3215, 3644
Zero-point energy: 250.5 kcal/mol
Entropy at 298.15 K (vibrations below 60 cm^-1 counted as 60): 616.6 J/(mol K)
Rotational constants (GHz): 0.751, 0.091, 0.088